**Bonds broken and formed (computed, isolated molecules, 298.15 K, bond dissociation enthalpies in kcal/mol, from a machine-learned potential, ±0.5 kcal/mol)**

C=C(C)N1CC1 + ClCl -> ClN1CC1 + C=C(C)Cl: ΔH -0.5 kcal/mol
  broken: N-C in C=C(C)N1CC1 91.5, Cl-Cl in ClCl 57.8
  formed: N-Cl in ClN1CC1 55.8, C-Cl in C=C(C)Cl 94.0

CC#CCSCCCl + N -> CC#CCSCN + CCl: ΔH 9.7 kcal/mol
  broken: C-C in CC#CCSCCCl 82.1, N-H in N 107.2
  formed: C-N in CC#CCSCN 80.5, C-H in CCl 99.1

CCC(Cl)OC(C)=O + O -> CC(=O)OC(O)Cl + CC: ΔH 7.2 kcal/mol
  broken: C-C in CCC(Cl)OC(C)=O 91.1, O-H in O 118.6
  formed: C-O in CC(=O)OC(O)Cl 101.5, C-H in CC 101.0